# Bond strengths, computed (gas phase, 298.15 K, from a machine-learned potential, ±2 kJ/mol)

## CC=CC(C=O)C(C)=O

bond: radicals formed; bond dissociation enthalpy (kJ/mol)
C-H: CC=[C]C(C=O)C(C)=O + [H]; 457.2
C-H: C[C]=CC(C=O)C(C)=O + [H]; 453.3
C-C: [CH3] + [CH]=CC(C=O)C(C)=O; 427.7
C-H: [CH2]C(=O)C(C=O)C=CC + [H]; 403.7
C-C: [CH]=CC + CC(=O)[CH]C=O; 376.7
C-H: CC=CC([C]=O)C(C)=O + [H]; 375.4
C-H: [CH2]C=CC(C=O)C(C)=O + [H]; 365.4
C-C: CC=CC([C]=O)C=O + [CH3]; 357.3
C-H: CC=C[C](C=O)C(C)=O + [H]; 339.7
C-C: CC=C[CH]C(C)=O + [CH]=O; 256.3
C-C: CC=C[CH]C=O + C[C]=O; 253.2

## CC(=O)Cn1ccnn1

C-H: CC(=O)Cn1[c]cnn1 + [H]; 507.2
C-H: CC(=O)Cn1c[c]nn1 + [H]; 500.7
C-H: [CH2]C(=O)Cn1ccnn1 + [H]; 401.2
C-H: CC(=O)[CH]n1ccnn1 + [H]; 376.3
C-N: [CH2]C(C)=O + C1=CN=N[N]1; 370.5
C-C: [CH3] + O=[C]Cn1ccnn1; 363.6
C-C: C[C]=O + [CH2]n1ccnn1; 322.0

## CCC(=O)CC1CC1

C-H: CCC(=O)CC1[CH]C1 + [H]; 454.5
C-H: CCC(=O)C[C]1CC1 + [H]; 444.2
C-H: [CH2]CC(=O)CC1CC1 + [H]; 425.0
C-C: [CH2]C(=O)CC + [CH]1CC1; 387.0
C-H: C[CH]C(=O)CC1CC1 + [H]; 382.6
C-H: CCC(=O)[CH]C1CC1 + [H]; 368.3
C-C: [CH3] + [CH2]C(=O)CC1CC1; 353.7
C-C: [CH2]C + O=[C]CC1CC1; 348.8
C-C: CC[C]=O + [CH2]C1CC1; 336.6

## C=Cc1nscc1C

C-H: C=Cc1ns[c]c1C + [H]; 488.8
C-C: [CH]=C + Cc1[c]nsc1; 481.3
C-H: [CH]=Cc1nscc1C + [H]; 462.1
C-C: C=Cc1[c]csn1 + [CH3]; 443.5
C-H: C=[C]c1nscc1C + [H]; 439.8
C-H: [CH2]c1csnc1C=C + [H]; 381.1